**Computed proton affinities (gas phase, 298.15 K, machine-learned potential, ±0.5 kcal/mol)**

**CON1CCC(C(C)C)C1**

ion formed: atom | proton affinity (kcal/mol)
- CO[NH+]1CCC(C(C)C)C1: N | 224.4
- C[OH+]N1CCC(C(C)C)C1: O | 195.7

**CON1CCC(C(F)(F)F)C1**

- CO[NH+]1CCC(C(F)(F)F)C1: N | 214.3
- C[OH+]N1CCC(C(F)(F)F)C1: O | 186.6

**CON1CCC(C(N)=O)C1**

- CO[NH+]1CCC(C(N)=O)C1: N | 229.3
- CON1CCC(C(N)=[OH+])C1: O | 224.7

**CON1CCC(C=O)C1**

- CO[NH+]1CCC(C=O)C1: N | 222.9
- C[OH+]N1CCC(C=O)C1: O | 210.0